Computed tautomers (isolated molecules, 298.15 K, ±2 kJ/mol)

tautomer A: tautomer B, ΔH (A to B) (kJ/mol), ΔG (A to B) (kJ/mol), B at equilibrium (%)
CC(=O)Oc1cc(C=O)no1: C=C(O)Oc1cc(C=O)no1, 110, 112, <1